Calculated proton affinity by substituent (isolated molecules, 298.15 K, from a machine-learned potential, ±0.03 eV):

substituent	molecule	product	proton affinity (eV)
bromo	NC(C(=O)OCBr)c1ccccc1	[NH3+]C(C(=O)OCBr)c1ccccc1	9.490
fluoro	NC(C(=O)OCF)c1ccccc1	[NH3+]C(C(=O)OCF)c1ccccc1	9.497
methylsulfonyl	CS(=O)(=O)COC(=O)C(N)c1ccccc1	CS(=O)(=O)COC(=O)C([NH3+])c1ccccc1	9.683
methylthio	CSCOC(=O)C(N)c1ccccc1	CSCOC(=O)C([NH3+])c1ccccc1	9.687
formyl	NC(C(=O)OCC=O)c1ccccc1	[NH3+]C(C(=O)OCC=O)c1ccccc1	9.694
vinyl	C=CCOC(=O)C(N)c1ccccc1	C=CCOC(=O)C([NH3+])c1ccccc1	9.724
isopropyl	CC(C)COC(=O)C(N)c1ccccc1	CC(C)COC(=O)C([NH3+])c1ccccc1	9.737
acetamido	CC(=O)NCOC(=O)C(N)c1ccccc1	CC(=O)NCOC(=O)C([NH3+])c1ccccc1	9.939